# Bond strengths (computed, isolated molecules, 298.15 K, some bonds left out, from a machine-learned potential, ±0.019 eV)

## Oc1cc(F)no1

bond	radicals formed	bond dissociation enthalpy (eV)
C-F	Oc1c[c]no1 + [F]	5.524
C-H	Oc1[c]c(F)no1 + [H]	5.389
C-O	[OH] + Fc1c[c]on1	5.197
O-H	[O]c1cc(F)no1 + [H]	3.439

## Oc1cc(S)no1

bond	radicals formed	bond dissociation enthalpy (eV)
C-H	Oc1[c]c(S)no1 + [H]	5.345
C-O	[OH] + Sc1c[c]on1	5.154
C-S	Oc1c[c]no1 + [SH]	3.965
S-H	Oc1cc([S])no1 + [H]	3.674
O-H	[O]c1cc(S)no1 + [H]	3.403

## Oc1cc(S)on1

bond	radicals formed	bond dissociation enthalpy (eV)
C-S	Oc1c[c]on1 + [SH]	4.036
O-H	[O]c1cc(S)on1 + [H]	4.021
S-H	Oc1cc([S])on1 + [H]	3.413

## Sc1cc(Br)no1

bond	radicals formed	bond dissociation enthalpy (eV)
C-S	[SH] + Brc1c[c]on1	4.040
S-H	[S]c1cc(Br)no1 + [H]	3.432

## Sc1cc(Br)on1

bond	radicals formed	bond dissociation enthalpy (eV)
C-H	Sc1[c]c(Br)on1 + [H]	5.326
C-S	[SH] + Brc1c[c]no1	3.976
S-H	[S]c1cc(Br)on1 + [H]	3.681
C-Br	Sc1c[c]on1 + [Br]	3.649

## Sc1cc(Cl)no1

bond	radicals formed	bond dissociation enthalpy (eV)
C-S	[SH] + Clc1c[c]on1	4.043
S-H	[S]c1cc(Cl)no1 + [H]	3.432

## c1ccc(Cc2cc(C3CC3)no2)cc1

bond	radicals formed	bond dissociation enthalpy (eV)
C-H	[c]1c(C2CC2)noc1Cc1ccccc1 + [H]	5.257
C-C	[c]1cc(Cc2ccccc2)on1 + [CH]1CC1	5.122
C-H	[c]1ccc(Cc2cc(C3CC3)no2)cc1 + [H]	4.899
C-H	[c]1ccccc1Cc1cc(C2CC2)no1 + [H]	4.896
C-H	[c]1cccc(Cc2cc(C3CC3)no2)c1 + [H]	4.869
C-H	[CH]1CC1c1cc(Cc2ccccc2)on1 + [H]	4.701
C-H	c1ccc(Cc2cc([C]3CC3)no2)cc1 + [H]	4.410
C-C	[CH2]c1ccccc1 + [c]1cc(C2CC2)no1	4.285
C-C	[c]1ccccc1 + [CH2]c1cc(C2CC2)no1	3.919
C-H	[CH](c1ccccc1)c1cc(C2CC2)no1 + [H]	3.541

## BrC#Cc1ccncn1

bond	radicals formed	bond dissociation enthalpy (eV)
C-C	[C]#CBr + [c]1ccncn1	5.698
C-H	BrC#Cc1[c]cncn1 + [H]	4.981
C-H	BrC#Cc1ccn[c]n1 + [H]	4.726
C-H	BrC#Cc1c[c]ncn1 + [H]	4.646
C-Br	[Br] + [C]#Cc1ccncn1	4.184